Relaxed molecules: computed positions (Å); atoms in the order of the SMILES, hydrogens last

## CCC(CCCl)(OC)OC

{"atoms": ["C", "C", "C", "C", "C", "Cl", "O", "C", "O", "C", "H", "H", "H", "H", "H", "H", "H", "H", "H", "H", "H", "H", "H", "H", "H"],
 "positions": [[2.195, -0.509, -0.924], [1.147, 0.571, -0.687], [-0.034, 0.111, 0.162], [-0.703, -1.16, -0.354], [-1.161, -1.037, -1.791], [-1.989, -2.538, -2.306], [0.504, -0.075, 1.453], [-0.407, -0.53, 2.44], [-1.073, 1.07, 0.181], [-0.703, 2.367, 0.619], [2.538, -0.921, 0.022], [1.807, -1.326, -1.531], [3.054, -0.091, -1.446], [0.761, 0.952, -1.634], [1.611, 1.409, -0.167], [-1.573, -1.367, 0.268], [-0.01, -1.995, -0.251], [-1.87, -0.226, -1.911], [-0.332, -0.9, -2.479], [-1.34, 0.032, 2.406], [-0.621, -1.594, 2.329], [0.079, -0.368, 3.398], [-0.134, 2.903, -0.141], [-0.119, 2.32, 1.539], [-1.632, 2.9, 0.807]]}

## O=CN(C[SiH3])CCC(=O)O

{"atoms": ["O", "C", "N", "C", "Si", "C", "C", "C", "O", "O", "H", "H", "H", "H", "H", "H", "H", "H", "H", "H", "H"],
 "positions": [[-0.31, 2.652, -0.907], [-0.39, 1.514, -1.338], [-0.384, 0.406, -0.565], [-0.569, -0.925, -1.137], [-2.302, -1.619, -0.858], [-0.308, 0.581, 0.879], [1.076, 1.013, 1.332], [2.106, -0.064, 1.151], [1.879, -1.22, 0.895], [3.354, 0.403, 1.331], [-0.468, 1.289, -2.411], [-0.395, -0.855, -2.213], [0.194, -1.594, -0.737], [-2.378, -2.988, -1.403], [-2.615, -1.65, 0.584], [-3.282, -0.752, -1.541], [-0.58, -0.363, 1.345], [-1.025, 1.345, 1.175], [1.061, 1.271, 2.394], [1.388, 1.908, 0.799], [3.948, -0.351, 1.224]]}

## CC#C[C@](O)(C[S@@](C)=O)OC

{"atoms": ["C", "C", "C", "C", "O", "C", "S", "C", "O", "O", "C", "H", "H", "H", "H", "H", "H", "H", "H", "H", "H", "H", "H"],
 "positions": [[-1.092, 1.996, 3.339], [-0.537, 1.263, 2.206], [-0.057, 0.663, 1.276], [0.472, -0.087, 0.122], [1.697, 0.478, -0.223], [-0.528, -0.012, -1.038], [0.024, -1.094, -2.38], [-1.026, -0.367, -3.639], [1.416, -0.657, -2.708], [0.576, -1.463, 0.407], [1.483, -1.771, 1.458], [-0.904, 1.463, 4.269], [-0.64, 2.983, 3.413], [-2.168, 2.118, 3.228], [1.921, 0.136, -1.108], [-0.576, 1.013, -1.404], [-1.509, -0.357, -0.717], [-0.814, -0.89, -4.567], [-0.781, 0.689, -3.736], [-2.07, -0.507, -3.362], [1.159, -1.31, 2.392], [1.469, -2.851, 1.557], [2.488, -1.431, 1.214]]}

## C=CC=C=CC[SiH3]

{"atoms": ["C", "C", "C", "C", "C", "C", "Si", "H", "H", "H", "H", "H", "H", "H", "H", "H", "H"],
 "positions": [[-1.445, 2.119, 2.723], [-1.133, 1.434, 1.618], [-0.827, 0.008, 1.621], [-0.532, -0.676, 0.536], [-0.22, -1.345, -0.544], [1.177, -1.477, -1.087], [1.411, -0.411, -2.614], [-1.484, 1.631, 3.688], [-1.668, 3.174, 2.685], [-1.098, 1.935, 0.658], [-0.853, -0.505, 2.577], [-1.019, -1.81, -1.111], [1.382, -2.518, -1.347], [1.905, -1.179, -0.332], [1.225, 1.01, -2.261], [2.765, -0.601, -3.175], [0.414, -0.784, -3.637]]}

## C=C[C@H](CC(C)=O)N/C=C/[SiH3]

{"atoms": ["C", "C", "C", "C", "C", "C", "O", "N", "C", "C", "Si", "H", "H", "H", "H", "H", "H", "H", "H", "H", "H", "H", "H", "H", "H", "H"],
 "positions": [[-1.335, 1.878, -1.639], [-0.309, 1.397, -0.939], [-0.476, 0.61, 0.333], [0.153, 1.312, 1.534], [1.656, 1.478, 1.473], [2.264, 2.37, 2.523], [2.338, 0.923, 0.636], [0.042, -0.749, 0.227], [-0.673, -1.662, -0.518], [-0.179, -2.745, -1.147], [-1.287, -3.931, -2.003], [-2.357, 1.733, -1.31], [-1.184, 2.423, -2.56], [0.707, 1.537, -1.288], [-1.546, 0.521, 0.534], [-0.066, 0.742, 2.442], [-0.297, 2.298, 1.668], [1.962, 3.401, 2.335], [1.896, 2.1, 3.513], [3.346, 2.296, 2.49], [1.042, -0.771, 0.086], [-1.742, -1.466, -0.528], [0.896, -2.899, -1.125], [-1.215, -5.293, -1.426], [-0.964, -4.062, -3.44], [-2.677, -3.441, -1.873]]}

## C#CCCOC(=S)Cc1ccc(F)cc1

{"atoms": ["C", "C", "C", "C", "O", "C", "S", "C", "C", "C", "C", "C", "F", "C", "C", "H", "H", "H", "H", "H", "H", "H", "H", "H", "H", "H"],
 "positions": [[0.636, 1.187, 3.01], [0.954, 0.027, 2.944], [1.312, -1.386, 2.845], [0.495, -2.116, 1.797], [0.82, -1.523, 0.537], [0.154, -1.927, -0.543], [-0.963, -3.113, -0.583], [0.554, -1.085, -1.727], [-0.127, 0.262, -1.662], [-1.296, 0.49, -2.384], [-1.954, 1.713, -2.311], [-1.424, 2.696, -1.497], [-2.051, 3.883, -1.42], [-0.268, 2.504, -0.762], [0.376, 1.277, -0.848], [0.354, 2.209, 3.074], [1.147, -1.873, 3.807], [2.373, -1.482, 2.611], [0.745, -3.176, 1.767], [-0.575, -2.016, 1.973], [1.637, -0.959, -1.708], [0.272, -1.61, -2.635], [-1.698, -0.295, -3.009], [-2.858, 1.907, -2.868], [0.112, 3.301, -0.141], [1.271, 1.104, -0.267]]}